**Bonds broken and formed (calculated, isolated molecules, 298.15 K, bond dissociation enthalpies in kcal/mol, machine-learned potential, ±0.6 kcal/mol)**

CN(C)CC(=O)N(C)CC=O + OO → CN(C)CC(=O)N(C)CO + O=CO: ΔH -77.4 kcal/mol
  broken: C-C in CN(C)CC(=O)N(C)CC=O 76.4, O-O in OO 50.1
  formed: C-O in CN(C)CC(=O)N(C)CO 94.7, C-O in O=CO 109.2